# Calculated conformers (isolated molecules, atoms numbered as in the SMILES, hydrogens last, from a machine-learned potential, ±0.1 kcal/mol)

## C#C[C@H]1C[C@H]2CC[C@H](C#N)C[C@]2([C@H](O)[C@H]2CCCCOC2)[C@@H](F)C1

conformer	shape	energy above the lowest (kcal/mol)
1	C11-C12-C13-O14 164°; C12-C13-O14-H38 174°; C12-C13-C15-C16 82°; C2 on C3 equatorial; C6 on C5 equatorial; C11 on C12 equatorial; C13 on C12 axial; F23 on C22 equatorial; C4 on C5 equatorial; C9 on C8 equatorial; C13 on C12 axial; C22 on C12 equatorial; hydrogen bond O14-H···O20 1.96 Å	0.00
2	C11-C12-C13-O14 74°; C12-C13-O14-H38 175°; C12-C13-C15-C16 87°; C2 on C3 equatorial; C6 on C5 equatorial; C11 on C12 equatorial; C13 on C12 axial; F23 on C22 equatorial; C4 on C5 equatorial; C9 on C8 equatorial; C13 on C12 axial; C22 on C12 equatorial	1.03
3	C11-C12-C13-O14 -41°; C12-C13-O14-H38 -62°; C12-C13-C15-C16 94°; C2 on C3 equatorial; C6 on C5 equatorial; C11 on C12 equatorial; C13 on C12 axial; F23 on C22 equatorial; C4 on C5 equatorial; C9 on C8 equatorial; C13 on C12 axial; C22 on C12 equatorial	1.59
4	C11-C12-C13-O14 61°; C12-C13-O14-H38 180°; C12-C13-C15-C16 78°; hydrogen bond O14-H···O20 1.95 Å	2.71

## C#C[C@H]1C[C@H]2CC[C@H](C#N)C[C@@]2([C@H](O)[C@@H]2CCCCOC2)[C@@H](F)C1

conformer	shape	energy above the lowest (kcal/mol)
1	C11-C12-C13-O14 61°; C12-C13-O14-H38 -155°; C12-C13-C15-C16 -136°; hydrogen bond O14-H···O20 1.97 Å	0.00
2	C11-C12-C13-O14 -52°; C12-C13-O14-H38 95°; C12-C13-C15-C16 78°; C2 on C3 equatorial; C6 on C5 equatorial; C11 on C12 axial; C13 on C12 equatorial; F23 on C22 equatorial; C4 on C5 axial; C9 on C8 axial; C13 on C12 axial; C22 on C12 equatorial	1.29
3	C11-C12-C13-O14 80°; C12-C13-O14-H38 160°; C12-C13-C15-C16 -69°; hydrogen bond O14-H···O20 2.27 Å	1.30
4	C11-C12-C13-O14 -62°; C12-C13-O14-H38 178°; C12-C13-C15-C16 -101°; hydrogen bond O14-H···O20 1.88 Å	1.36
5	C11-C12-C13-O14 -68°; C12-C13-O14-H38 -95°; C12-C13-C15-C16 -166°; hydrogen bond O14-H···O20 1.87 Å	1.95

## C#C[C@H]1C[C@H]2CC[C@@H](C#N)C[C@]2([C@H](O)[C@@H]2CCCCOC2)[C@@H](F)C1

conformer	shape	energy above the lowest (kcal/mol)
1	C11-C12-C13-O14 47°; C12-C13-O14-H38 -94°; C12-C13-C15-C16 -166°; hydrogen bond O14-H···O20 1.91 Å	0.00
2	C11-C12-C13-O14 42°; C12-C13-O14-H38 175°; C12-C13-C15-C16 -164°	2.85
3	C11-C12-C13-O14 85°; C12-C13-O14-H38 173°; C12-C13-C15-C16 -139°	3.14
4	C11-C12-C13-O14 69°; C12-C13-O14-H38 172°; C12-C13-C15-C16 -107°	3.55
5	C11-C12-C13-O14 -169°; C12-C13-O14-H38 146°; C12-C13-C15-C16 -139°	3.90

## C#C[C@H]1C[C@](N)(NC(=O)Nc2cccnc2)[C@H]2CCC[C@H]12

conformer	shape	energy above the lowest (kcal/mol)
1	C4-C5-N6-H26 173°; C4-C5-N7-C8 49°; C5-N7-C8-O9 -151°; N7-C8-N10-C11 -179°; C8-N10-C11-C12 0°; hydrogen bond N10-H···N6 1.99 Å	0.00
2	C4-C5-N6-H26 60°; C4-C5-N7-C8 -166°; C5-N7-C8-O9 148°; N7-C8-N10-C11 174°; C8-N10-C11-C12 8°; hydrogen bond N10-H···N6 1.97 Å	0.38
3	C4-C5-N6-H26 173°; C4-C5-N7-C8 49°; C5-N7-C8-O9 -151°; N7-C8-N10-C11 -180°; C8-N10-C11-C12 -175°; hydrogen bond N10-H···N6 2.00 Å	1.40
4	C4-C5-N6-H26 -179°; C4-C5-N7-C8 67°; C5-N7-C8-O9 -10°; N7-C8-N10-C11 178°; C8-N10-C11-C12 10°	2.04
5	C4-C5-N6-H26 -58°; C4-C5-N7-C8 -177°; C5-N7-C8-O9 -10°; N7-C8-N10-C11 174°; C8-N10-C11-C12 18°; hydrogen bond N6-H···O9 2.22 Å	2.34

## C#C[C@H]1C[C@](N)(NC(=O)Nc2cccnc2)[C@@H]2CCC[C@H]12

conformer	shape	energy above the lowest (kcal/mol)
1	C4-C5-N6-H26 60°; C4-C5-N7-C8 -166°; C5-N7-C8-O9 150°; N7-C8-N10-C11 178°; C8-N10-C11-C12 -2°; hydrogen bond N10-H···N6 1.98 Å	0.00
2	C4-C5-N6-H26 169°; C4-C5-N7-C8 51°; C5-N7-C8-O9 -150°; N7-C8-N10-C11 -179°; C8-N10-C11-C12 -179°; hydrogen bond N10-H···N6 1.97 Å	1.83
3	C4-C5-N6-H26 168°; C4-C5-N7-C8 -179°; C5-N7-C8-O9 13°; N7-C8-N10-C11 -178°; C8-N10-C11-C12 -7°	3.19
4	C4-C5-N6-H26 61°; C4-C5-N7-C8 67°; C5-N7-C8-O9 -12°; N7-C8-N10-C11 178°; C8-N10-C11-C12 9°	3.90
5	C4-C5-N6-H26 -65°; C4-C5-N7-C8 68°; C5-N7-C8-O9 -10°; N7-C8-N10-C11 175°; C8-N10-C11-C12 13°	4.88

## C#C[C@H]1C[C@](N)(NC(=O)Nc2cccnc2)[C@@H]2CCC[C@@H]12

conformer	shape	energy above the lowest (kcal/mol)
1	C4-C5-N6-H26 56°; C4-C5-N7-C8 49°; C5-N7-C8-O9 -149°; N7-C8-N10-C11 -178°; C8-N10-C11-C12 6°; hydrogen bond N10-H···N6 2.00 Å	0.00
2	C4-C5-N6-H26 -57°; C4-C5-N7-C8 -170°; C5-N7-C8-O9 150°; N7-C8-N10-C11 171°; C8-N10-C11-C12 -168°; hydrogen bond N10-H···N6 1.95 Å	0.73
3	C4-C5-N6-H26 177°; C4-C5-N7-C8 68°; C5-N7-C8-O9 -8°; N7-C8-N10-C11 176°; C8-N10-C11-C12 15°	2.97
4	C4-C5-N6-H26 -176°; C4-C5-N7-C8 176°; C5-N7-C8-O9 -8°; N7-C8-N10-C11 175°; C8-N10-C11-C12 13°; hydrogen bond N6-H···O9 2.18 Å	3.59